# Torsional profiles (computed, isolated molecules, the rest relaxed at each angle, atoms numbered as in the SMILES, hydrogens last, machine-learned potential, ±0.004 eV)

## O=CC1=CC(=O)OC1=O

{"o1_c2_c3_c4_angle_degrees": 0, "energy_ev": 0.000}
{"o1_c2_c3_c4_angle_degrees": 30, "energy_ev": 0.036}
{"o1_c2_c3_c4_angle_degrees": 60, "energy_ev": 0.129}
{"o1_c2_c3_c4_angle_degrees": 90, "energy_ev": 0.208}
{"o1_c2_c3_c4_angle_degrees": 120, "energy_ev": 0.181}
{"o1_c2_c3_c4_angle_degrees": 150, "energy_ev": 0.125}
{"o1_c2_c3_c4_angle_degrees": 180, "energy_ev": 0.105}
{"o1_c2_c3_c4_angle_degrees": 210, "energy_ev": 0.125}
{"o1_c2_c3_c4_angle_degrees": 240, "energy_ev": 0.181}
{"o1_c2_c3_c4_angle_degrees": 270, "energy_ev": 0.208}
{"o1_c2_c3_c4_angle_degrees": 300, "energy_ev": 0.129}
{"o1_c2_c3_c4_angle_degrees": 330, "energy_ev": 0.036}

## CC#C[C@@H](Cl)CC(F)(F)F

{"c4_c6_c7_f8_angle_degrees": 0, "energy_ev": 0.121}
{"c4_c6_c7_f8_angle_degrees": 30, "energy_ev": 0.032}
{"c4_c6_c7_f8_angle_degrees": 60, "energy_ev": 0.001}
{"c4_c6_c7_f8_angle_degrees": 90, "energy_ev": 0.077}
{"c4_c6_c7_f8_angle_degrees": 120, "energy_ev": 0.121}
{"c4_c6_c7_f8_angle_degrees": 150, "energy_ev": 0.031}
{"c4_c6_c7_f8_angle_degrees": 180, "energy_ev": 0.003}
{"c4_c6_c7_f8_angle_degrees": 210, "energy_ev": 0.080}
{"c4_c6_c7_f8_angle_degrees": 240, "energy_ev": 0.120}
{"c4_c6_c7_f8_angle_degrees": 270, "energy_ev": 0.029}
{"c4_c6_c7_f8_angle_degrees": 300, "energy_ev": 0.002}
{"c4_c6_c7_f8_angle_degrees": 330, "energy_ev": 0.077}